**Conformers of O=C(O)[C@H]1CCO[C@H](CCCn2ccnn2)C1 (calculated, gas phase, atoms numbered as in the SMILES, hydrogens last, from a machine-learned potential, ±0.4 kJ/mol)**

conformer: shape | energy above the lowest (kJ/mol)
- 1: O1-C2-O3-H18 1°; O1-C2-C4-C5 7°; O7-C8-C9-C10 59°; C8-C9-C10-C11 178°; C9-C10-C11-N12 -62°; C2 on C4 axial; C9 on C8 equatorial | 0.0
- 2: O1-C2-O3-H18 1°; O1-C2-C4-C5 6°; O7-C8-C9-C10 60°; C8-C9-C10-C11 176°; C9-C10-C11-N12 62°; C2 on C4 axial; C9 on C8 equatorial | 5.0
- 3: O1-C2-O3-H18 0°; O1-C2-C4-C5 -9°; O7-C8-C9-C10 44°; C8-C9-C10-C11 55°; C9-C10-C11-N12 175°; C2 on C4 equatorial; C9 on C8 axial | 12.1
- 4: O1-C2-O3-H18 0°; O1-C2-C4-C5 -135°; O7-C8-C9-C10 176°; C8-C9-C10-C11 97°; C9-C10-C11-N12 -178°; C2 on C4 axial; C9 on C8 equatorial | 13.2
- 5: O1-C2-O3-H18 -1°; O1-C2-C4-C5 -131°; O7-C8-C9-C10 -33°; C8-C9-C10-C11 -59°; C9-C10-C11-N12 -173°; C2 on C4 axial; C9 on C8 equatorial | 14.9